# Enthalpies of isomers (computed, gas phase, 298.15 K)

## C8H8F3NO (±1 kJ/mol)

isomer: relative enthalpy (kJ/mol)
N#CC[C@H]1C[C@H]1/C=C/OC(F)(F)F: 2
N#CC[C@H]1C[C@@H]1/C=C/OC(F)(F)F: 2
N#CC[C@H]1C[C@H]1/C=C\OC(F)(F)F: 1
N#CC[C@H]1C[C@@H]1/C=C\OC(F)(F)F: 0

## C13H20ClN5O2 (±1.3 kJ/mol)

CC[C@H]1C[C@@]2(Cl)C[C@H](C)C[C@]2(NC(=O)Nc2nnon2)C1: 39
CC[C@H]1C[C@]2(Cl)C[C@H](C)C[C@@]2(NC(=O)Nc2nnon2)C1: 39
CC[C@H]1C[C@@]2(Cl)C[C@@H](C)C[C@]2(NC(=O)Nc2nnon2)C1: 38
CC[C@H]1C[C@@]2(Cl)C[C@H](C)C[C@@]2(NC(=O)Nc2nnon2)C1: 0

## C6H12BrOP (±1.7 kJ/mol)

CP(C)CC[C@H](Br)C=O: 121
CP(C)(=O)C/C=C/CBr: 0

## C17H20N2O2 (±1.3 kJ/mol)

C#Cc1cccc(CNC2(/C=C\[N+](=O)[O-])CCCCC2)c1: 14
C#Cc1cccc(CNC2(/C=C/[N+](=O)[O-])CCCCC2)c1: 0

## C6H9FO4 (±2 kJ/mol)

COCCC(=O)OC(=O)CF: 153
O=C(CCO)OC(=O)CCF: 91
COC(=O)CC(=O)C[C@H](O)F: 81
CC(=O)OCC(=O)OCCF: 80
O=C(O)C[C@H](O)CC(=O)CF: 78
O=C(O)CC(=O)C[C@H](O)CF: 74
C[C@H](CF)OC(=O)CC(=O)O: 34
O=C(O)CC[C@H](CF)C(=O)O: 0

## C6H9ClO2 (±1.7 kJ/mol)

O=C(CC1CC1)[C@H](O)Cl: 64
COC(=O)/C(C)=C/CCl: 0